Computed heats of reaction (gas phase, 298.15 K, machine-learned potential, ±3 kJ/mol)

{"reaction": "COc1ccc(-c2ccc[nH]2)cc1 + nitric acid, O[N+](=O)[O-] → COc1ccc(-c2ccc[nH]2)cc1[N+](=O)[O-] + water, O", "type": "nitration of the aromatic ring with nitric acid", "delta_h_kj_per_mol": -105, "gibbs_energy_of_reaction_kj_per_mol": -100}
{"reaction": "COc1ccc(-c2ccc[nH]2)cc1 + nitric acid, O[N+](=O)[O-] → COc1ccc(-c2cc([N+](=O)[O-])c[nH]2)cc1 + water, O", "type": "nitration of the aromatic ring with nitric acid", "delta_h_kj_per_mol": -131, "gibbs_energy_of_reaction_kj_per_mol": -124}
{"reaction": "COc1ccc(-c2ccc[nH]2)cc1 + chlorine, ClCl → COc1ccc(-c2[nH]ccc2Cl)cc1 + hydrogen chloride, Cl", "type": "chlorination of the aromatic ring", "delta_h_kj_per_mol": -115, "gibbs_energy_of_reaction_kj_per_mol": -112}
{"reaction": "COc1ccc(-c2ccc[nH]2)cc1 + chlorine, ClCl → COc1ccc(-c2ccc[nH]2)c(Cl)c1 + hydrogen chloride, Cl", "type": "chlorination of the aromatic ring", "delta_h_kj_per_mol": -120, "gibbs_energy_of_reaction_kj_per_mol": -117}
{"reaction": "COc1ccc(-c2ccc[nH]2)cc1 + chlorine, ClCl → ClCOc1ccc(-c2ccc[nH]2)cc1 + hydrogen chloride, Cl", "type": "chlorination of a saturated carbon", "delta_h_kj_per_mol": -127, "gibbs_energy_of_reaction_kj_per_mol": -123}
{"reaction": "COc1ccc(C#N)[nH]1 + chlorine, ClCl → N#Cc1ccc(OCCl)[nH]1 + hydrogen chloride, Cl", "type": "chlorination of a saturated carbon", "delta_h_kj_per_mol": -120, "gibbs_energy_of_reaction_kj_per_mol": -117}
{"reaction": "COc1ccc(C#N)[nH]1 + nitric acid, O[N+](=O)[O-] → COc1cc([N+](=O)[O-])c(C#N)[nH]1 + water, O", "type": "nitration of the aromatic ring with nitric acid", "delta_h_kj_per_mol": -108, "gibbs_energy_of_reaction_kj_per_mol": -103}
{"reaction": "COc1ccc(C#N)[nH]1 + chlorine, ClCl → COc1cc(Cl)c(C#N)[nH]1 + hydrogen chloride, Cl", "type": "chlorination of the aromatic ring", "delta_h_kj_per_mol": -109, "gibbs_energy_of_reaction_kj_per_mol": -108}
{"reaction": "COc1ccc(C#N)[nH]1 + nitric acid, O[N+](=O)[O-] → COc1[nH]c(C#N)cc1[N+](=O)[O-] + water, O", "type": "nitration of the aromatic ring with nitric acid", "delta_h_kj_per_mol": -104, "gibbs_energy_of_reaction_kj_per_mol": -99}
{"reaction": "COc1ccc(C#N)[nH]1 + water, O → COc1ccc(C(N)=O)[nH]1", "type": "addition of water to the C≡N bond", "delta_h_kj_per_mol": -90, "gibbs_energy_of_reaction_kj_per_mol": -43}
{"reaction": "COc1ccc(C#N)[nH]1 + chlorine, ClCl → COc1[nH]c(C#N)cc1Cl + hydrogen chloride, Cl", "type": "chlorination of the aromatic ring", "delta_h_kj_per_mol": -96, "gibbs_energy_of_reaction_kj_per_mol": -95}
{"reaction": "COc1ccc(C#N)[nH]1 + methane, C → hydrogen cyanide, C#N + COc1ccc(C)[nH]1", "type": "exchange of groups with methane", "delta_h_kj_per_mol": 42, "gibbs_energy_of_reaction_kj_per_mol": 39}
{"reaction": "COc1ccc(C(C)(C)C)[nH]1 + nitric acid, O[N+](=O)[O-] → COc1cc([N+](=O)[O-])c(C(C)(C)C)[nH]1 + water, O", "type": "nitration of the aromatic ring with nitric acid", "delta_h_kj_per_mol": -127, "gibbs_energy_of_reaction_kj_per_mol": -118}
{"reaction": "COc1ccc(C(C)(C)C)[nH]1 + methane, C → ethane, CC + COc1ccc(C(C)C)[nH]1", "type": "exchange of groups with methane", "delta_h_kj_per_mol": 22, "gibbs_energy_of_reaction_kj_per_mol": 15}
{"reaction": "COc1ccc(C(C)(C)C)[nH]1 + chlorine, ClCl → CC(C)(C)c1ccc(OCCl)[nH]1 + hydrogen chloride, Cl", "type": "chlorination of a saturated carbon", "delta_h_kj_per_mol": -125, "gibbs_energy_of_reaction_kj_per_mol": -122}
{"reaction": "COc1ccc(C(C)(C)C)[nH]1 + chlorine, ClCl → COc1cc(Cl)c(C(C)(C)C)[nH]1 + hydrogen chloride, Cl", "type": "chlorination of the aromatic ring", "delta_h_kj_per_mol": -113, "gibbs_energy_of_reaction_kj_per_mol": -110}
{"reaction": "COc1ccc(C(C)(C)C)[nH]1 + nitric acid, O[N+](=O)[O-] → COc1[nH]c(C(C)(C)C)cc1[N+](=O)[O-] + water, O", "type": "nitration of the aromatic ring with nitric acid", "delta_h_kj_per_mol": -125, "gibbs_energy_of_reaction_kj_per_mol": -118}
{"reaction": "COc1ccc(C(C)(C)C)[nH]1 + methane, C → isobutane, CC(C)C + COc1ccc(C)[nH]1", "type": "exchange of groups with methane", "delta_h_kj_per_mol": 18, "gibbs_energy_of_reaction_kj_per_mol": 9}
{"reaction": "COc1ccc(C(C)(C)C)[nH]1 + chlorine, ClCl → COc1ccc(C(C)(C)CCl)[nH]1 + hydrogen chloride, Cl", "type": "chlorination of a saturated carbon", "delta_h_kj_per_mol": -122, "gibbs_energy_of_reaction_kj_per_mol": -119}
{"reaction": "COc1ccc(C(C)(C)C)[nH]1 + chlorine, ClCl → COc1[nH]c(C(C)(C)C)cc1Cl + hydrogen chloride, Cl", "type": "chlorination of the aromatic ring", "delta_h_kj_per_mol": -104, "gibbs_energy_of_reaction_kj_per_mol": -102}
{"reaction": "COc1ccc(C(C)C)[nH]1 + chlorine, ClCl → CC(C)c1ccc(OCCl)[nH]1 + hydrogen chloride, Cl", "type": "chlorination of a saturated carbon", "delta_h_kj_per_mol": -125, "gibbs_energy_of_reaction_kj_per_mol": -122}
{"reaction": "COc1ccc(C(C)C)[nH]1 + nitric acid, O[N+](=O)[O-] → COc1[nH]c(C(C)C)cc1[N+](=O)[O-] + water, O", "type": "nitration of the aromatic ring with nitric acid", "delta_h_kj_per_mol": -124, "gibbs_energy_of_reaction_kj_per_mol": -118}
{"reaction": "COc1ccc(C(C)C)[nH]1 + chlorine, ClCl → COc1[nH]c(C(C)C)cc1Cl + hydrogen chloride, Cl", "type": "chlorination of the aromatic ring", "delta_h_kj_per_mol": -103, "gibbs_energy_of_reaction_kj_per_mol": -102}
{"reaction": "COc1ccc(C(C)C)[nH]1 + nitric acid, O[N+](=O)[O-] → COc1cc([N+](=O)[O-])c(C(C)C)[nH]1 + water, O", "type": "nitration of the aromatic ring with nitric acid", "delta_h_kj_per_mol": -139, "gibbs_energy_of_reaction_kj_per_mol": -131}
{"reaction": "COc1ccc(C(C)C)[nH]1 + chlorine, ClCl → COc1ccc(C(C)CCl)[nH]1 + hydrogen chloride, Cl", "type": "chlorination of a saturated carbon", "delta_h_kj_per_mol": -124, "gibbs_energy_of_reaction_kj_per_mol": -120}
{"reaction": "COc1ccc(C(C)C)[nH]1 + methane, C → ethane, CC + CCc1ccc(OC)[nH]1", "type": "exchange of groups with methane", "delta_h_kj_per_mol": 17, "gibbs_energy_of_reaction_kj_per_mol": 12}
{"reaction": "COc1ccc(C(C)C)[nH]1 + chlorine, ClCl → COc1cc(Cl)c(C(C)C)[nH]1 + hydrogen chloride, Cl", "type": "chlorination of the aromatic ring", "delta_h_kj_per_mol": -119, "gibbs_energy_of_reaction_kj_per_mol": -117}